**Conformers, computed (isolated molecules, atoms numbered as in the SMILES, hydrogens last, from a machine-learned potential, ±0.1 kcal/mol)**

C[C@@H]1CC[C@@H]2C[C@@]2(B(O)O)[C@H](P(C)C)C1:

conformer: shape | energy above the lowest (kcal/mol)
- 1: C6-C7-B8-O9 -36°; C7-B8-O9-H27 176°; C7-B8-O10-H28 -6°; C7-C11-P12-C13 68° | 0.00
- 2: C6-C7-B8-O9 160°; C7-B8-O9-H27 -178°; C7-B8-O10-H28 0°; C7-C11-P12-C13 68° | 6.11
- 3: C6-C7-B8-O9 -19°; C7-B8-O9-H27 -179°; C7-B8-O10-H28 -176°; C7-C11-P12-C13 63° | 7.61
- 4: C6-C7-B8-O9 -26°; C7-B8-O9-H27 179°; C7-B8-O10-H28 -176°; C7-C11-P12-C13 149° | 8.69
- 5: C6-C7-B8-O9 -9°; C7-B8-O9-H27 -176°; C7-B8-O10-H28 -177°; C7-C11-P12-C13 54° | 10.10

C[C@@H]1CC[C@@H]2CC[C@@](B(O)O)([N+](=O)[O-])CN[C@@H]2CC1:

- 1: C7-C8-B9-O10 168°; C8-B9-O10-H33 -9°; C8-B9-O11-H34 179°; C7-C8-N12-O13 -5°; hydrogen bond O10-H···O14 1.98 Å | 0.00
- 2: C7-C8-B9-O10 -163°; C8-B9-O10-H33 -178°; C8-B9-O11-H34 6°; C7-C8-N12-O13 82° | 2.56
- 3: C7-C8-B9-O10 -31°; C8-B9-O10-H33 6°; C8-B9-O11-H34 -1°; C7-C8-N12-O13 171°; hydrogen bond O11-H···O13 2.01 Å | 3.66
- 4: C7-C8-B9-O10 169°; C8-B9-O10-H33 -19°; C8-B9-O11-H34 -177°; C7-C8-N12-O13 80° | 3.78
- 5: C7-C8-B9-O10 -153°; C8-B9-O10-H33 -178°; C8-B9-O11-H34 177°; C7-C8-N12-O13 -119° | 4.66

C[C@@H]1CC[C@@H]2CC[C@@](B(O)O)([N+](=O)[O-])CN[C@H]2CC1:

- 1: C7-C8-B9-O10 91°; C8-B9-O10-H33 1°; C8-B9-O11-H34 176°; C7-C8-N12-O13 100°; hydrogen bond O10-H···O14 1.88 Å | 0.00
- 2: C7-C8-B9-O10 145°; C8-B9-O10-H33 -1°; C8-B9-O11-H34 -177°; C7-C8-N12-O13 21°; hydrogen bond O10-H···O14 1.86 Å | 0.98
- 3: C7-C8-B9-O10 156°; C8-B9-O10-H33 -3°; C8-B9-O11-H34 -175°; C7-C8-N12-O13 -11°; hydrogen bond O10-H···O14 2.00 Å | 2.80
- 4: C7-C8-B9-O10 169°; C8-B9-O10-H33 -7°; C8-B9-O11-H34 7°; C7-C8-N12-O13 105° | 7.17

C[C@@H]1CC[C@@H]2CC[C@](B(O)O)([N+](=O)[O-])CN[C@@H]2CC1:

- 1: C7-C8-B9-O10 -149°; C8-B9-O10-H33 2°; C8-B9-O11-H34 176°; C7-C8-N12-O13 -5°; hydrogen bond O10-H···O14 1.87 Å | 0.00
- 2: C7-C8-B9-O10 137°; C8-B9-O10-H33 178°; C8-B9-O11-H34 -177°; C7-C8-N12-O13 142° | 3.84
- 3: C7-C8-B9-O10 -34°; C8-B9-O10-H33 -176°; C8-B9-O11-H34 178°; C7-C8-N12-O13 -49° | 4.07
- 4: C7-C8-B9-O10 153°; C8-B9-O10-H33 177°; C8-B9-O11-H34 -177°; C7-C8-N12-O13 122° | 4.26
- 5: C7-C8-B9-O10 152°; C8-B9-O10-H33 178°; C8-B9-O11-H34 -178°; C7-C8-N12-O13 121° | 4.52

C[C@@H]1CC[C@@H]2CC[C@](B(O)O)([N+](=O)[O-])CN[C@H]2CC1:

- 1: C7-C8-B9-O10 35°; C8-B9-O10-H33 175°; C8-B9-O11-H34 0°; C7-C8-N12-O13 -4°; hydrogen bond O11-H···O14 1.92 Å | 0.00
- 2: C7-C8-B9-O10 96°; C8-B9-O10-H33 -176°; C8-B9-O11-H34 -2°; C7-C8-N12-O13 39°; hydrogen bond O11-H···O13 2.13 Å | 0.44
- 3: C7-C8-B9-O10 89°; C8-B9-O10-H33 -176°; C8-B9-O11-H34 -1°; C7-C8-N12-O13 62°; hydrogen bond O11-H···O13 1.94 Å | 0.94
- 4: C7-C8-B9-O10 93°; C8-B9-O10-H33 -176°; C8-B9-O11-H34 180°; C7-C8-N12-O13 6° | 4.24

C[C@@H]1CC[C@@H]2CC[C@H](C(=O)N[C@@H]3CC[C@@H]4CC[C@H]4NC3)CCC[C@H]21:

- 1: C7-C8-C9-O10 -40°; C8-C9-N11-C12 177°; C9-N11-C12-C13 -70° | 0.00
- 2: C7-C8-C9-O10 -42°; C8-C9-N11-C12 178°; C9-N11-C12-C13 -71° | 0.00
- 3: C7-C8-C9-O10 -46°; C8-C9-N11-C12 178°; C9-N11-C12-C13 -165° | 0.72
- 4: C7-C8-C9-O10 173°; C8-C9-N11-C12 -177°; C9-N11-C12-C13 -71° | 0.81
- 5: C7-C8-C9-O10 170°; C8-C9-N11-C12 -170°; C9-N11-C12-C13 -162° | 2.74